**Calculated vibrations (isolated molecules, harmonic)**

O=C(O)[C@H](Nc1cccs1)B(O)O, C6H8BNO4S:

Vibrational wavenumbers, cm⁻¹: 25, 40, 67, 89, 94, 158, 209, 230, 285, 347, 372, 443, 468, 536, 552, 577, 591, 616, 621, 650, 695, 712, 715, 732, 754, 795, 838, 865, 903, 912, 956, 1055, 1059, 1082, 1101, 1121, 1159, 1183, 1231, 1260, 1302, 1350, 1370, 1390, 1484, 1496, 1507, 1590, 1819, 3051, 3215, 3228, 3258, 3520, 3760, 3763, 3850
Zero-point energy: 401 kJ/mol
Entropy at 298.15 K (vibrations below 60 cm^-1 counted as 60): 468.9 J/(mol K)
Rotational constants (GHz): 1.206, 0.445, 0.373

C(=N/c1cnn[nH]1)/C1CCCC1, C8H12N4:

Vibrational wavenumbers, cm⁻¹: 12, 32, 67, 108, 162, 194, 272, 310, 374, 517, 541, 606, 613, 629, 698, 724, 746, 777, 834, 845, 900, 911, 924, 973, 978, 986, 1010, 1052, 1066, 1093, 1104, 1116, 1146, 1209, 1215, 1224, 1231, 1289, 1294, 1303, 1310, 1333, 1344, 1351, 1368, 1378, 1425, 1451, 1493, 1499, 1502, 1526, 1584, 1696, 3031, 3044, 3050, 3066, 3069, 3096, 3098, 3103, 3110, 3124, 3287, 3659
Zero-point energy: 533 kJ/mol
Entropy at 298.15 K (vibrations below 60 cm^-1 counted as 60): 430.0 J/(mol K)
Rotational constants (GHz): 2.311, 0.487, 0.441

O=C(O)[C@H](Cl)CC[C@@H]1CO1, C6H9ClO3:

Vibrational wavenumbers, cm⁻¹: 31, 63, 85, 102, 179, 206, 236, 289, 316, 406, 480, 528, 560, 621, 702, 775, 789, 854, 863, 918, 949, 967, 1037, 1097, 1124, 1125, 1162, 1177, 1183, 1235, 1247, 1279, 1290, 1329, 1358, 1389, 1437, 1459, 1483, 1492, 1535, 1817, 3050, 3058, 3102, 3113, 3116, 3125, 3144, 3212, 3773
Zero-point energy: 394 kJ/mol
Entropy at 298.15 K (vibrations below 60 cm^-1 counted as 60): 426.4 J/(mol K)
Rotational constants (GHz): 1.688, 0.746, 0.655